Heats of reaction, calculated (gas phase, 298.15 K, ±2 kJ/mol):

reaction: type, reaction enthalpy (kJ/mol)
CC (ethane) + CN(C)C=CCl -> CC(=CCl)N(C)C + C (methane): reverse of the exchange of groups with methane, -21
CC(C(Cl)Cl)N(C)C -> CC(=CCl)N(C)C + Cl (hydrogen chloride): reverse of the addition of hydrogen chloride to the C=C bond, 27
CNCO + Cl (hydrogen chloride) -> CNCCl + O (water): reverse of the exchange of chlorine for hydroxyl, -26
ClCNCCl + Cl (hydrogen chloride) -> CNCCl + ClCl (chlorine): reverse of the chlorination of a saturated carbon, 120
CCC(C)C + CN (methylamine) -> CCC(C)CN + C (methane): reverse of the exchange of groups with methane, -17
CCC(C)C(N)Cl + Cl (hydrogen chloride) -> CCC(C)CN + ClCl (chlorine): reverse of the chlorination of a saturated carbon, 152
CC(N)=O (acetamide) + CCCC#N -> N#CCCCC(N)=O + C (methane): reverse of the exchange of groups with methane, -17
N (ammonia) + N#CCCCC(=O)O -> N#CCCCC(N)=O + O (water): reverse of the hydrolysis of the C(=O)-N bond, -6
COC(=O)C=CC(N)Cl + Cl (hydrogen chloride) -> COC(=O)C=CCN + ClCl (chlorine): reverse of the chlorination of a saturated carbon, 141
CO (methanol) + NCC=CC(=O)O -> COC(=O)C=CCN + O (water): reverse of the hydrolysis of the C(=O)-O bond, -21
C=NC(C)=O + CCN (ethylamine) -> C=NC(=O)CCN + C (methane): reverse of the exchange of groups with methane, -17
C=NC(=O)CC(N)Cl + Cl (hydrogen chloride) -> C=NC(=O)CCN + ClCl (chlorine): reverse of the chlorination of a saturated carbon, 147